## Enthalpies of homolysis of COC(=O)c1cccnc1[N+](=O)[O-], computed (gas phase, 298.15 K, some bonds left out, machine-learned potential, ±2 kJ/mol)

bond	radicals formed	enthalpy of homolysis (kJ/mol)
C-N	COC(=O)c1[c]nccc1 + O=[N+][O-]	259.1
C-O	[CH3] (methyl radical) + [O]C(=O)c1cccnc1[N+](=O)[O-]	381.2
C-H	[CH2]OC(=O)c1cccnc1[N+](=O)[O-] + [H] (hydrogen atom)	418.9
C-C	CO[C]=O + O=[N+]([O-])c1[c]cccn1	437.2
C-H	COC(=O)c1cc[c]nc1[N+](=O)[O-] + [H] (hydrogen atom)	458.2
C-H	COC(=O)c1c[c]cnc1[N+](=O)[O-] + [H] (hydrogen atom)	479.8
C-H	COC(=O)c1[c]ccnc1[N+](=O)[O-] + [H] (hydrogen atom)	481.5